## Bond lengths and angles, calculated (isolated molecules, atoms numbered as in the SMILES, hydrogens last)

### NC(=O)[C@H]1COC(=O)[C@@H]1[N+](=O)[O-]

| bond | length (Å) |
| --- | --- |
| N1-C2 | 1.352 |
| C2=O3 | 1.215 |
| C2-C4 | 1.518 |
| C4-C5 | 1.524 |
| C5-O6 | 1.443 |
| O6-C7 | 1.345 |
| C7=O8 | 1.189 |
| C7-C9 | 1.536 |
| C9-N10 | 1.492 |
| N10=O11 | 1.226 |
| N10-O12 | 1.213 |
| C9-C4 | 1.514 |

| angle | value (degrees) |
| --- | --- |
| N1-C2-O3 | 124.0 |
| N1-C2-C4 | 114.0 |
| O3-C2-C4 | 122.0 |
| C2-C4-C5 | 113.8 |
| C2-C4-C9 | 112.9 |
| C5-C4-C9 | 100.1 |
| C4-C5-O6 | 105.1 |
| C5-O6-C7 | 111.0 |
| O6-C7-O8 | 124.8 |
| O6-C7-C9 | 107.6 |
| O8-C7-C9 | 127.6 |
| C7-C9-N10 | 110.6 |
| C7-C9-C4 | 102.8 |
| N10-C9-C4 | 115.6 |

### NC(=O)[C@H]1COC(=O)[C@@H]1c1ccc(Cl)cc1

| bond | length (Å) |
| --- | --- |
| N1-C2 | 1.355 |
| C2=O3 | 1.216 |
| C2-C4 | 1.515 |
| C4-C5 | 1.526 |
| C5-O6 | 1.436 |
| O6-C7 | 1.356 |
| C7=O8 | 1.194 |
| C7-C9 | 1.522 |
| C9-C10 | 1.499 |
| C10:C11 | 1.394 |
| C11:C12 | 1.389 |
| C12:C13 | 1.389 |
| C13-Cl14 | 1.731 |
| C13:C15 | 1.388 |
| C15:C16 | 1.390 |
| C9-C4 | 1.532 |
| C16:C10 | 1.394 |

| angle | value (degrees) |
| --- | --- |
| N1-C2-O3 | 123.0 |
| N1-C2-C4 | 115.6 |
| O3-C2-C4 | 121.3 |
| C2-C4-C5 | 112.6 |
| C2-C4-C9 | 111.8 |
| C5-C4-C9 | 100.8 |
| C4-C5-O6 | 105.2 |
| C5-O6-C7 | 110.4 |
| O6-C7-O8 | 122.6 |
| O6-C7-C9 | 109.1 |
| O8-C7-C9 | 128.4 |
| C7-C9-C10 | 116.1 |
| C7-C9-C4 | 102.0 |
| C10-C9-C4 | 115.0 |

### N[C@H]1C(=O)OC[C@@H]1CF

| bond | length (Å) |
| --- | --- |
| N1-C2 | 1.444 |
| C2-C3 | 1.525 |
| C3=O4 | 1.196 |
| C3-O5 | 1.354 |
| O5-C6 | 1.441 |
| C6-C7 | 1.525 |
| C7-C8 | 1.507 |
| C8-F9 | 1.390 |
| C7-C2 | 1.521 |

| angle | value (degrees) |
| --- | --- |
| N1-C2-C3 | 116.2 |
| N1-C2-C7 | 114.1 |
| C3-C2-C7 | 102.0 |
| C2-C3-O4 | 127.5 |
| C2-C3-O5 | 109.6 |
| O4-C3-O5 | 123.0 |
| C3-O5-C6 | 110.1 |
| O5-C6-C7 | 105.6 |
| C6-C7-C8 | 114.7 |
| C6-C7-C2 | 101.6 |
| C8-C7-C2 | 114.2 |
| C7-C8-F9 | 109.7 |

### N[C@H]1C(=O)OC[C@H]1CO

| bond | length (Å) |
| --- | --- |
| N1-C2 | 1.454 |
| C2-C3 | 1.520 |
| C3=O4 | 1.197 |
| C3-O5 | 1.344 |
| O5-C6 | 1.445 |
| C6-C7 | 1.527 |
| C7-C8 | 1.525 |
| C8-O9 | 1.408 |
| C7-C2 | 1.531 |

| angle | value (degrees) |
| --- | --- |
| N1-C2-C3 | 110.0 |
| N1-C2-C7 | 117.3 |
| C3-C2-C7 | 101.8 |
| C2-C3-O4 | 126.6 |
| C2-C3-O5 | 109.6 |
| O4-C3-O5 | 123.8 |
| C3-O5-C6 | 109.6 |
| O5-C6-C7 | 105.8 |
| C6-C7-C8 | 111.2 |
| C6-C7-C2 | 100.0 |
| C8-C7-C2 | 112.6 |
| C7-C8-O9 | 112.3 |

### N[C@H]1C(=O)OC[C@H]1O

| bond | length (Å) |
| --- | --- |
| N1-C2 | 1.446 |
| C2-C3 | 1.522 |
| C3=O4 | 1.197 |
| C3-O5 | 1.343 |
| O5-C6 | 1.442 |
| C6-C7 | 1.520 |
| C7-O8 | 1.403 |
| C7-C2 | 1.529 |

| angle | value (degrees) |
| --- | --- |
| N1-C2-C3 | 110.3 |
| N1-C2-C7 | 113.6 |
| C3-C2-C7 | 101.6 |
| C2-C3-O4 | 126.3 |
| C2-C3-O5 | 109.7 |
| O4-C3-O5 | 124.0 |
| C3-O5-C6 | 110.0 |
| O5-C6-C7 | 105.9 |
| C6-C7-O8 | 109.5 |
| C6-C7-C2 | 101.1 |
| O8-C7-C2 | 109.8 |

### N[C@H]1C(=O)OC[C@H]1OC(F)(F)F

| bond | length (Å) |
| --- | --- |
| N1-C2 | 1.436 |
| C2-C3 | 1.529 |
| C3=O4 | 1.193 |
| C3-O5 | 1.356 |
| O5-C6 | 1.437 |
| C6-C7 | 1.521 |
| C7-O8 | 1.439 |
| O8-C9 | 1.341 |
| C9-F10 | 1.340 |
| C9-F11 | 1.334 |
| C9-F12 | 1.317 |
| C7-C2 | 1.516 |

| angle | value (degrees) |
| --- | --- |
| N1-C2-C3 | 117.5 |
| N1-C2-C7 | 115.1 |
| C3-C2-C7 | 101.7 |
| C2-C3-O4 | 127.5 |
| C2-C3-O5 | 109.1 |
| O4-C3-O5 | 123.4 |
| C3-O5-C6 | 110.0 |
| O5-C6-C7 | 105.7 |
| C6-C7-O8 | 110.2 |
| C6-C7-C2 | 101.4 |
| O8-C7-C2 | 106.7 |
| C7-O8-C9 | 115.4 |
| O8-C9-F10 | 112.3 |
| O8-C9-F11 | 112.4 |